**Isomers of C6H11NO2, calculated (gas phase, 298.15 K, ±0.008 eV)**

isomer: enthalpy above the lowest of these (eV)
NC(=O)C/C=C\CCO: 0.010
NC(=O)C/C=C/CCO: 0.000